**Conformers of O=C(Nc1cc(Br)nc(Br)c1)[C@H]1CCCC[C@H](Oc2ccsc2)C1 (computed, isolated molecules, atoms numbered as in the SMILES, hydrogens last, from a machine-learned potential, ±0.004 eV)**

| conformer | shape | ΔE (eV) |
| --- | --- | --- |
| 1 | O1-C2-N3-C4 -3°; C2-N3-C4-C5 -176°; O1-C2-C12-C13 -19°; C16-C17-O18-C19 165°; C17-O18-C19-C20 169° | 0.000 |
| 2 | O1-C2-N3-C4 2°; C2-N3-C4-C5 -178°; O1-C2-C12-C13 -111°; C16-C17-O18-C19 73°; C17-O18-C19-C20 -176° | 0.210 |
| 3 | O1-C2-N3-C4 -4°; C2-N3-C4-C5 3°; O1-C2-C12-C13 -24°; C16-C17-O18-C19 77°; C17-O18-C19-C20 -180° | 0.211 |
| 4 | O1-C2-N3-C4 3°; C2-N3-C4-C5 -1°; O1-C2-C12-C13 -87°; C16-C17-O18-C19 174°; C17-O18-C19-C20 -26° | 0.217 |
| 5 | O1-C2-N3-C4 -2°; C2-N3-C4-C5 -176°; O1-C2-C12-C13 -21°; C16-C17-O18-C19 159°; C17-O18-C19-C20 178° | 0.253 |